Geometry (computed, gas phase, Å, at the energy minimum)

**N[C@@H]1COO[C@@H]2[C@@H](C1)C[C@H](/C(=C/c1ccccc1)CO)C[C@H]2Br, C18H24BrNO3**

47
N[C@@H]1COO[C@@H]2[C@@H](C1)C[C@H](/C(=C/c1ccccc1)CO)C[C@H]2Br C18H24BrNO3
H -2.0047 3.1463 4.7240
C -1.8787 0.1294 -0.1872
Br -0.0433 -3.8192 -2.4200
H -4.8394 -0.8876 -0.8700
N 4.5431 1.3465 -0.2469
H -0.4269 1.4296 0.5601
C 4.2738 -0.8791 -1.3084
C -1.2752 -1.2756 -2.2025
H 1.3245 -1.2163 -3.0092
C -2.0310 -0.2763 2.9451
O 3.4357 -1.6138 -2.1788
H -0.0802 1.8750 -1.4279
C -1.3842 0.1457 -1.6225
H -0.1924 -2.2050 -0.5602
O 2.2842 -2.0496 -1.4085
C -1.2870 0.8169 0.8022
H 4.7449 -1.5463 -0.5811
C -3.1342 -0.6691 0.0436
C 3.5886 0.2951 -0.6022
C -1.6611 2.0958 2.8894
C -2.3825 1.0424 4.9321
H -2.6529 1.1101 5.9763
H 5.0434 -0.5014 -1.9861
O -4.0235 -0.4152 -1.0414
H -1.3728 2.9866 2.3464
H -3.5912 -0.3784 0.9890
H -2.1923 -1.8356 -2.0393
H -2.1586 0.6500 -2.2044
H 3.1668 -0.0637 0.3379
H 2.2715 1.8919 -1.0472
C 2.4429 0.8817 -1.4241
H -2.6415 -1.0857 4.8332
H 5.0180 1.6827 -1.0767
C 1.1975 -1.2901 -1.9251
H -1.1404 -1.2014 -3.2839
C 1.1387 0.0961 -1.2873
C -0.0560 0.8682 -1.8482
C -2.0164 2.1859 4.2284
H 2.7280 0.9701 -2.4774
H 5.2594 0.9825 0.3691
C -0.0890 -2.0352 -1.6314
H 0.9761 -0.0695 -0.2180
H -1.9984 -1.2438 2.4624
H -2.9016 -1.7401 0.0948
C -2.3812 -0.1892 4.2884
H 0.0819 0.9916 -2.9270
C -1.6825 0.8671 2.2205

Rotational constants (GHz): 0.243, 0.137, 0.104

**O=C[C@@H](/C=C/c1ccc(Cl)cc1)C(F)(F)F, C11H8ClF3O**

24
O=C[C@@H](/C=C/c1ccc(Cl)cc1)C(F)(F)F C11H8ClF3O
C -0.9076 -0.8890 0.3851
H 3.1398 2.1841 0.4246
F 1.5883 3.2191 -1.4670
C -2.3306 -2.6240 1.3123
C 1.9740 2.1057 -2.1079
C -2.9546 -0.2999 1.5410
H -3.6557 0.4422 1.8927
H -1.6367 1.1205 0.6574
C 0.3167 -0.5373 -0.3407
F 1.0608 1.8441 -3.0414
F 3.1221 2.3867 -2.7309
C -3.2040 -1.6488 1.7701
C -1.8121 0.0716 0.8504
C 2.1449 0.9458 -1.1480
H 2.4480 0.0778 -1.7313
O 4.1983 0.5226 0.0137
H 0.4442 1.5127 0.1414
C -1.1917 -2.2364 0.6182
Cl -4.6324 -2.1150 2.6257
H 0.8022 -1.3540 -0.8649
H -0.5075 -2.9934 0.2586
H -2.5430 -3.6671 1.4940
C 3.2613 1.2562 -0.1585
C 0.8756 0.6759 -0.3946

Rotational constants (GHz): 1.214, 0.156, 0.148